## Isomers, calculated (gas phase, 298.15 K)

### C5H8O2Si (±1.5 kJ/mol)

isomer	relative enthalpy (kJ/mol)
C#CC[SiH2]OC(C)=O	0
C=C/C=C(\[SiH3])C(=O)O	61
C#CC[SiH2]CC(=O)O	87
C#C[SiH2]COC(C)=O	131
C=CC(=O)CC(=O)[SiH3]	137
C#CC[SiH2]C(=O)OC	172

### C7H13NO2 (±1.9 kJ/mol)

isomer	relative enthalpy (kJ/mol)
NC[C@H]1CCC[C@@H]1C(=O)O	0
CCCC(=O)N(C)CC=O	83
CC(C)[C@H]1NC(=O)[C@@H]1CO	88
CC(=O)OC/C=C/N(C)C	128
C=CCC(=O)N(C)CCO	133
C/C=C/N(C)CC(=O)OC	146
CCOCC(=O)NC1CC1	164
C=CCCC(=N)OCOC	202
CC(=O)C1(NO)CCCC1	213
C=C(COC)CO/C=C\N	282
CC(C)[C@H]1CC[C@@H]1[N+](=O)[O-]	363
COCC[C@H](N=O)C1CC1	424

### C7H9F3N2O (±2 kJ/mol)

isomer	relative enthalpy (kJ/mol)
CC(=O)CC[C@](N)(C#N)C(F)(F)F	0
C=C[C@H](N/C=C\C(N)=O)C(F)(F)F	8
CO/C(CCC#N)=N/CC(F)(F)F	45
CCOc1nn(C)c(C(F)F)c1F	152

### C13H19N3O3S (±4 kJ/mol)

isomer	relative enthalpy (kJ/mol)
NS(=O)(=O)[C@H]1CCCC[C@H]1NC(=O)Nc1ccccc1	0
CS[C@H]1CN[C@@H](N(C)C(=O)O)C[C@@H]1Oc1ccccn1	68
C=CCC(=O)Nc1cncn1[C@H](C)[C@@H](SC)C(=O)OC	132
Cc1oncc1C[C@H](N)[C@H]1C[C@H]2NCS[C@H]2[C@@H]1C(=O)O	174
CO[C@H]1C[C@@H]2CCCC[C@H]2[C@@H]1S(=O)(=O)c1cncnn1	308